Calculated reaction thermochemistry (gas phase, 298.15 K, from a machine-learned potential, ±3 kJ/mol)

{"reaction": "COC1CCN(CN)C(=O)C1 + ClCl -> COC1CC(=O)N(CN)CC1Cl + Cl", "type": "chlorination of a saturated carbon", "heat_of_reaction_kj_per_mol": -125.4, "gibbs_energy_of_reaction_kj_per_mol": -122.0, "log10_k": 21.4}
{"reaction": "COC1CCN(CN)C(=O)C1 + ClCl -> COC1CCN(CN)C(=O)C1Cl + Cl", "type": "chlorination of a saturated carbon", "heat_of_reaction_kj_per_mol": -113.8, "gibbs_energy_of_reaction_kj_per_mol": -111.1, "log10_k": 19.5}
{"reaction": "COC1CCN(Cc2ccccc2)C(=O)C1 + ClCl -> COC1CCN(Cc2cccc(Cl)c2)C(=O)C1 + Cl", "type": "chlorination of the aromatic ring", "heat_of_reaction_kj_per_mol": -124.2, "gibbs_energy_of_reaction_kj_per_mol": -120.0, "log10_k": 21.0}
{"reaction": "COC1CCN(Cc2ccccc2)C(=O)C1 + ClCl -> COC1CCN(Cc2ccc(Cl)cc2)C(=O)C1 + Cl", "type": "chlorination of the aromatic ring", "heat_of_reaction_kj_per_mol": -122.3, "gibbs_energy_of_reaction_kj_per_mol": -119.2, "log10_k": 20.9}
{"reaction": "COC1CCN(Cc2ccccc2)C(=O)C1 + O[N+](=O)[O-] -> COC1CCN(Cc2ccccc2[N+](=O)[O-])C(=O)C1 + O", "type": "nitration of the aromatic ring with nitric acid", "heat_of_reaction_kj_per_mol": -115.7, "gibbs_energy_of_reaction_kj_per_mol": -107.4, "log10_k": 18.8}
{"reaction": "COC1CCN(Cc2ccccc2)C(=O)C1 + C -> COC1CCN(C)C(=O)C1 + Cc1ccccc1", "type": "exchange of groups with methane", "heat_of_reaction_kj_per_mol": 20.0, "gibbs_energy_of_reaction_kj_per_mol": 4.3, "log10_k": -0.8}
{"reaction": "COC1CCN(N)C(=O)C1 + ClCl -> COC1CC(=O)N(N)CC1Cl + Cl", "type": "chlorination of a saturated carbon", "heat_of_reaction_kj_per_mol": -123.0, "gibbs_energy_of_reaction_kj_per_mol": -120.0, "log10_k": 21.0}
{"reaction": "COC1CCN(N)C(=O)C1 + ClCl -> COC1CCN(N)C(=O)C1Cl + Cl", "type": "chlorination of a saturated carbon", "heat_of_reaction_kj_per_mol": -111.9, "gibbs_energy_of_reaction_kj_per_mol": -109.3, "log10_k": 19.1}
{"reaction": "COC1CCN(O)C(=O)C1 + ClCl -> O=C1CC(OCCl)CCN1O + Cl", "type": "chlorination of a saturated carbon", "heat_of_reaction_kj_per_mol": -134.1, "gibbs_energy_of_reaction_kj_per_mol": -130.5, "log10_k": 22.9}
{"reaction": "COC1CCN(O)C(=O)C1 + ClCl -> COC1CC(=O)N(O)CC1Cl + Cl", "type": "chlorination of a saturated carbon", "heat_of_reaction_kj_per_mol": -119.6, "gibbs_energy_of_reaction_kj_per_mol": -117.2, "log10_k": 20.5}
{"reaction": "COC1CCN(OC)C(=O)C1 + ClCl -> COC1CCN(OC)C(=O)C1Cl + Cl", "type": "chlorination of a saturated carbon", "heat_of_reaction_kj_per_mol": -111.5, "gibbs_energy_of_reaction_kj_per_mol": -109.7, "log10_k": 19.2}
{"reaction": "COC1CCN(OC)C(=O)C1 + ClCl -> CON1CCC(Cl)(OC)CC1=O + Cl", "type": "chlorination of a saturated carbon", "heat_of_reaction_kj_per_mol": -142.9, "gibbs_energy_of_reaction_kj_per_mol": -138.6, "log10_k": 24.3}
{"reaction": "COC1CCN([N+](=O)[O-])C(=O)C1 + ClCl -> COC1CC(=O)N([N+](=O)[O-])CC1Cl + Cl", "type": "chlorination of a saturated carbon", "heat_of_reaction_kj_per_mol": -118.8, "gibbs_energy_of_reaction_kj_per_mol": -115.9, "log10_k": 20.3}
{"reaction": "COC1CCN([N+](=O)[O-])C(=O)C1 + ClCl -> COC1CC(=O)N([N+](=O)[O-])C(Cl)C1 + Cl", "type": "chlorination of a saturated carbon", "heat_of_reaction_kj_per_mol": -116.9, "gibbs_energy_of_reaction_kj_per_mol": -114.3, "log10_k": 20.0}
{"reaction": "COC1CCNC(=O)C1 + ClCl -> COC1(Cl)CCNC(=O)C1 + Cl", "type": "chlorination of a saturated carbon", "heat_of_reaction_kj_per_mol": -144.8, "gibbs_energy_of_reaction_kj_per_mol": -140.2, "log10_k": 24.6}
{"reaction": "COC1CCNC(=O)C1 + ClCl -> COC1CC(=O)NC(Cl)C1 + Cl", "type": "chlorination of a saturated carbon", "heat_of_reaction_kj_per_mol": -134.8, "gibbs_energy_of_reaction_kj_per_mol": -132.9, "log10_k": 23.3}
{"reaction": "CON1CCC(C#N)CC1=O + ClCl -> N#CC1CCN(OCCl)C(=O)C1 + Cl", "type": "chlorination of a saturated carbon", "heat_of_reaction_kj_per_mol": -132.8, "gibbs_energy_of_reaction_kj_per_mol": -129.4, "log10_k": 22.7}
{"reaction": "CON1CCC(C#N)CC1=O + C -> C#N + CON1CCC(C)CC1=O", "type": "exchange of groups with methane", "heat_of_reaction_kj_per_mol": 28.6, "gibbs_energy_of_reaction_kj_per_mol": 27.7, "log10_k": -4.9}
{"reaction": "CON1CCC(C#N)CC1=O + O -> CON1CCC(C(N)=O)CC1=O", "type": "addition of water to the C≡N bond", "heat_of_reaction_kj_per_mol": -79.8, "gibbs_energy_of_reaction_kj_per_mol": -30.6, "log10_k": 5.4}
{"reaction": "CON1CCC(C#N)CC1=O + ClCl -> CON1CC(Cl)C(C#N)CC1=O + Cl", "type": "chlorination of a saturated carbon", "heat_of_reaction_kj_per_mol": -114.9, "gibbs_energy_of_reaction_kj_per_mol": -111.8, "log10_k": 19.6}
{"reaction": "CON1CCC(C(=O)O)CC1=O -> CON1CCCCC1=O + O=C=O", "type": "loss of carbon dioxide", "heat_of_reaction_kj_per_mol": -27.3, "gibbs_energy_of_reaction_kj_per_mol": -71.6, "log10_k": 12.5}
{"reaction": "CON1CCC(C(=O)O)CC1=O + ClCl -> CON1C(=O)CC(C(=O)O)CC1Cl + Cl", "type": "chlorination of a saturated carbon", "heat_of_reaction_kj_per_mol": -131.6, "gibbs_energy_of_reaction_kj_per_mol": -128.2, "log10_k": 22.5}
{"reaction": "CON1CCC(C(=O)O)CC1=O + CO -> COC(=O)C1CCN(OC)C(=O)C1 + O", "type": "esterification with methanol", "heat_of_reaction_kj_per_mol": -21.6, "gibbs_energy_of_reaction_kj_per_mol": -16.4, "log10_k": 2.9}
{"reaction": "CON1CCC(C(=O)O)CC1=O + C -> CON1CCC(C)CC1=O + O=CO", "type": "exchange of groups with methane", "heat_of_reaction_kj_per_mol": 31.8, "gibbs_energy_of_reaction_kj_per_mol": 24.5, "log10_k": -4.3}
{"reaction": "CON1CCC(C(C)(C)C)CC1=O + ClCl -> CON1CCC(C(C)(C)CCl)CC1=O + Cl", "type": "chlorination of a saturated carbon", "heat_of_reaction_kj_per_mol": -120.2, "gibbs_energy_of_reaction_kj_per_mol": -116.9, "log10_k": 20.5}
{"reaction": "CON1CCC(C(C)(C)C)CC1=O + ClCl -> CON1CCC(Cl)(C(C)(C)C)CC1=O + Cl", "type": "chlorination of a saturated carbon", "heat_of_reaction_kj_per_mol": -129.5, "gibbs_energy_of_reaction_kj_per_mol": -124.4, "log10_k": 21.8}
{"reaction": "CON1CCC(C(C)(C)C)CC1=O + C -> CC(C)C + CON1CCC(C)CC1=O", "type": "exchange of groups with methane", "heat_of_reaction_kj_per_mol": 10.1, "gibbs_energy_of_reaction_kj_per_mol": 1.4, "log10_k": -0.2}
{"reaction": "CON1CCC(C(F)(F)F)CC1=O + C -> CON1CCC(C)CC1=O + FC(F)F", "type": "exchange of groups with methane", "heat_of_reaction_kj_per_mol": 33.1, "gibbs_energy_of_reaction_kj_per_mol": 25.7, "log10_k": -4.5}
{"reaction": "CON1CCC(C(F)(F)F)CC1=O + ClCl -> CON1CCC(C(F)(F)F)C(Cl)C1=O + Cl", "type": "chlorination of a saturated carbon", "heat_of_reaction_kj_per_mol": -91.0, "gibbs_energy_of_reaction_kj_per_mol": -87.4, "log10_k": 15.3}
{"reaction": "CON1CCC(C(F)(F)F)CC1=O + ClCl -> CON1C(=O)CC(C(F)(F)F)CC1Cl + Cl", "type": "chlorination of a saturated carbon", "heat_of_reaction_kj_per_mol": -130.1, "gibbs_energy_of_reaction_kj_per_mol": -126.8, "log10_k": 22.2}
{"reaction": "CON1CCC(C(N)=O)CC1=O + C -> CON1CCC(C)CC1=O + NC=O", "type": "exchange of groups with methane", "heat_of_reaction_kj_per_mol": 32.2, "gibbs_energy_of_reaction_kj_per_mol": 21.0, "log10_k": -3.7}
{"reaction": "CON1CCC(C(N)=O)CC1=O + ClCl -> CON1CC(Cl)C(C(N)=O)CC1=O + Cl", "type": "chlorination of a saturated carbon", "heat_of_reaction_kj_per_mol": -122.2, "gibbs_energy_of_reaction_kj_per_mol": -121.3, "log10_k": 21.2}
{"reaction": "CON1CCC(C(N)=O)CC1=O + ClCl -> NC(=O)C1CCN(OCCl)C(=O)C1 + Cl", "type": "chlorination of a saturated carbon", "heat_of_reaction_kj_per_mol": -131.8, "gibbs_energy_of_reaction_kj_per_mol": -131.1, "log10_k": 23.0}
{"reaction": "CON1CCC(C(N)=O)CC1=O + O -> CON1CCC(C(=O)O)CC1=O + N", "type": "hydrolysis of the C(=O)-N bond", "heat_of_reaction_kj_per_mol": 7.3, "gibbs_energy_of_reaction_kj_per_mol": 5.9, "log10_k": -1.0}